Electron affinities of radicals, calculated (isolated molecules, 298.15 K, ±2 kJ/mol)

radical,anion,electron affinity (kJ/mol)
N#C[CH]C(=O)OC(=O)CC#N,N#C[CH-]C(=O)OC(=O)CC#N,373.0